**Enthalpies of homolysis, calculated (gas phase, 298.15 K, ±2 kJ/mol)**

O=[N+]([O-])c1nc(Cl)co1

bond: radicals formed; enthalpy of homolysis (kJ/mol)
- C-H: O=[N+]([O-])c1nc(Cl)[c]o1 + [H]; 518
- C-Cl: O=[N+]([O-])c1n[c]co1 + [Cl]; 418
- C-N: O=[N+][O-] + Clc1co[c]n1; 283

O=[N+]([O-])c1nc(O)co1

- C-H: O=[N+]([O-])c1nc(O)[c]o1 + [H]; 519
- C-O: O=[N+]([O-])c1n[c]co1 + [OH]; 498
- O-H: [O]c1coc([N+](=O)[O-])n1 + [H]; 364
- C-N: O=[N+][O-] + Oc1co[c]n1; 288

OCc1coc(-c2ccccc2)n1

- C-C: OCc1co[c]n1 + [c]1ccccc1; 536
- C-H: OCc1[c]oc(-c2ccccc2)n1 + [H]; 509
- C-H: OCc1coc(-c2[c]cccc2)n1 + [H]; 479
- C-H: OCc1coc(-c2cc[c]cc2)n1 + [H]; 473
- C-H: OCc1coc(-c2c[c]ccc2)n1 + [H]; 473
- C-C: [CH2]O + [c]1coc(-c2ccccc2)n1; 449
- O-H: [O]Cc1coc(-c2ccccc2)n1 + [H]; 443
- C-H: O[CH]c1coc(-c2ccccc2)n1 + [H]; 348
- C-O: [OH] + [CH2]c1coc(-c2ccccc2)n1; 346

OCc1coc(C(F)(F)F)n1

- C-H: OCc1[c]oc(C(F)(F)F)n1 + [H]; 512
- C-F: OCc1coc([C](F)F)n1 + [F]; 493
- C-C: OCc1co[c]n1 + F[C](F)F; 463
- C-C: [CH2]O + FC(F)(F)c1n[c]co1; 451
- O-H: [O]Cc1coc(C(F)(F)F)n1 + [H]; 443
- C-H: O[CH]c1coc(C(F)(F)F)n1 + [H]; 349
- C-O: [OH] + [CH2]c1coc(C(F)(F)F)n1; 346

OCc1coc(Cl)n1

- C-H: OCc1[c]oc(Cl)n1 + [H]; 511
- C-C: [CH2]O + Clc1n[c]co1; 451
- O-H: [O]Cc1coc(Cl)n1 + [H]; 443
- C-Cl: OCc1co[c]n1 + [Cl]; 416
- C-H: O[CH]c1coc(Cl)n1 + [H]; 347
- C-O: [OH] + [CH2]c1coc(Cl)n1; 345

OCc1coc(F)n1

- C-F: OCc1co[c]n1 + [F]; 549
- C-H: OCc1[c]oc(F)n1 + [H]; 513
- C-C: [CH2]O + Fc1n[c]co1; 452
- O-H: [O]Cc1coc(F)n1 + [H]; 443
- C-H: O[CH]c1coc(F)n1 + [H]; 346
- C-O: [OH] + [CH2]c1coc(F)n1; 343

OCc1coc(O)n1

- C-H: OCc1[c]oc(O)n1 + [H]; 513
- C-O: OCc1co[c]n1 + [OH]; 510
- C-C: [CH2]O + Oc1n[c]co1; 450
- O-H: [O]Cc1coc(O)n1 + [H]; 443
- C-H: O[CH]c1coc(O)n1 + [H]; 345
- C-O: [OH] + [CH2]c1coc(O)n1; 341
- O-H: [O]c1nc(CO)co1 + [H]; 323

OCc1coc(S)n1

- C-H: OCc1[c]oc(S)n1 + [H]; 512
- C-C: [CH2]O + Sc1n[c]co1; 450
- O-H: [O]Cc1coc(S)n1 + [H]; 443
- C-S: OCc1co[c]n1 + [SH]; 392
- C-H: O[CH]c1coc(S)n1 + [H]; 347
- C-O: [OH] + [CH2]c1coc(S)n1; 344
- S-H: OCc1coc([S])n1 + [H]; 334